Isomers (computed, isolated molecules, 298.15 K)

C13H18N4O5 (±0.3 kcal/mol)

isomer: ΔH relative to the lowest isomer listed (kcal/mol)
- CC(C)(C)NC(=O)c1nc(O)c([C@@H](N)/C=N\O)cc1C(=O)O: 0.0
- CC(C)(C)NC(=O)c1nc(O)c([C@@H](N)/C=N/O)cc1C(=O)O: 4.3

C13H19N3S (±0.3 kcal/mol)

- c1cc(CN[C@@H]2CC[C@@H]3CCSC[C@H]32)ncn1: 0.0
- c1cc(CN[C@@H]2CC[C@H]3CCSC[C@@H]32)ncn1: 1.5
- c1cc(CN[C@@H]2CC[C@@H]3CCSC[C@@H]32)ncn1: 1.8
- c1cc(CN[C@@H]2CC[C@H]3CCSC[C@H]32)ncn1: 2.4

C8H6O2S (±0.5 kcal/mol)

- O=C(S)C(=O)c1ccccc1: 0.0
- C=CC(=O)C(=O)c1cccs1: 21.7

C12H19NO2Si (±0.3 kcal/mol)

- COc1ccc(C/C(=N\O)[Si](C)(C)C)cc1: 0.0
- COc1ccc(C/C(=N/O)[Si](C)(C)C)cc1: 0.2

C13H12ClNO2 (±0.3 kcal/mol)

- O=[N+]([O-])c1ccc([C@H]2C=C[C@@H](CCl)C=C2)cc1: 0.0
- O=[N+]([O-])c1ccc([C@H]2C=C[C@H](CCl)C=C2)cc1: 0.5

C13H15FO2 (±0.3 kcal/mol)

- C=C(CF)CO/C=C\c1ccc(OC)cc1: 0.0
- C=C(CF)CO/C=C/c1ccc(OC)cc1: 0.7

C8H8O4 (±0.5 kcal/mol)

- COc1cc(O)ccc1C(=O)O: 0.0
- CC(=O)OC(=O)Cc1ccco1: 7.9
- O=C(O)C/C(O)=C/c1ccco1: 12.7
- CC#CC(=O)CCC(=O)C(=O)O: 36.5
- CC(=O)Oc1ccc([C@@H]2CO2)o1: 45.7
- c1ccc(O[C@@H]2OCOO2)cc1: 79.7

C12H21ClN3O2P (±0.3 kcal/mol)

- CNCc1ccc(NO)c([P@@](COC)[C@H](N)Cl)c1C: 0.0
- CNCc1ccc(NO)c([P@@](COC)[C@@H](N)Cl)c1C: 2.6